Computed positions (Å) and forces (kcal/mol/Å, ±0.2), distorted molecules. Atoms in the order of the SMILES, hydrogens last

COC(=O)C(=O)C(=O)SC

Energy above the relaxed shape: 30.7 kcal/mol

atom,x (Å),y (Å),z (Å),Fx (kcal/mol/Å),Fy (kcal/mol/Å),Fz (kcal/mol/Å)
C1,1.550,-3.084,0.172,-0.1,0.5,-0.2
O2,1.401,-1.689,0.495,0.4,0.4,-0.3
C3,1.154,-0.913,-0.551,-1.5,-0.8,-0.4
O4,1.064,-1.260,-1.697,0.9,0.5,0.4
C5,1.009,0.548,-0.144,-17.3,-10.7,-0.3
O6,1.951,1.278,0.010,-1.7,3.3,0.5
C7,-0.437,1.026,-0.011,-120.6,-92.2,-3.9
O8,-1.531,0.077,-0.062,146.8,125.9,6.8
S9,-0.575,2.753,0.217,-7.7,-29.4,-3.2
C10,-2.372,2.819,0.298,-1.4,3.5,0.9
H11,2.398,-3.220,-0.492,0.1,0.0,0.0
H12,0.648,-3.450,-0.308,-0.2,0.2,0.1
H13,1.716,-3.580,1.120,0.0,-0.1,0.3
H14,-2.729,2.239,1.143,1.2,-0.8,-0.3
H15,-2.636,3.865,0.422,0.2,0.6,0.1
H16,-2.797,2.430,-0.620,0.8,-1.0,-0.3

CC(=O)OCC(=O)OOC(C)=O

Energy above the relaxed shape: 6.3 kcal/mol

atom,x (Å),y (Å),z (Å),Fx (kcal/mol/Å),Fy (kcal/mol/Å),Fz (kcal/mol/Å)
C1,0.170,3.227,-2.329,1.9,-17.4,-8.2
C2,0.034,1.729,-2.145,-31.6,36.7,10.5
O3,0.762,0.901,-2.572,14.5,-24.4,-6.5
O4,-1.103,1.442,-1.399,25.2,28.2,-21.7
C5,-1.252,0.094,-1.141,-24.8,-15.4,-4.8
C6,-0.232,-0.339,-0.131,-19.2,-35.2,-10.0
O7,0.487,0.340,0.506,10.4,3.3,9.1
O8,-0.342,-1.748,-0.075,21.6,24.4,26.0
O9,0.571,-2.190,0.979,4.0,-11.3,-22.8
C10,0.035,-2.027,2.213,-38.9,23.4,-3.2
C11,0.995,-2.488,3.237,50.6,-3.9,-49.9
O12,-1.044,-1.521,2.394,15.0,-10.1,2.3
H13,-0.759,3.638,-2.720,1.3,-0.1,4.0
H14,0.375,3.634,-1.346,1.5,7.2,0.1
H15,0.984,3.409,-3.041,-5.1,0.6,9.6
H16,-2.273,0.017,-0.719,15.5,-8.6,-3.2
H17,-1.164,-0.513,-2.062,-1.7,4.3,12.0
H18,0.496,-2.702,4.106,-25.4,-12.4,46.1
H19,1.583,-3.348,2.853,-11.4,9.9,8.6
H20,1.723,-1.690,3.395,-3.4,0.7,2.0